## Enthalpies of isomers (computed, gas phase, 298.15 K)

### C12H16N2O (±1 kJ/mol)

| isomer | relative enthalpy (kJ/mol) |
| --- | --- |
| CN(C)[C@@H](C=O)/C=C/c1ccc(N)cc1 | 0 |
| CN(C)[C@@H](C=O)/C=C\c1ccc(N)cc1 | 4 |

### C14H13N3O (±1.2 kJ/mol)

| isomer | relative enthalpy (kJ/mol) |
| --- | --- |
| CC(=O)/C(=C/c1ccccc1N)c1cncnc1 | 0 |
| CC(=O)/C(=C\c1ccccc1N)c1cncnc1 | 9 |

### C14H22N6OS (±1.3 kJ/mol)

| isomer | relative enthalpy (kJ/mol) |
| --- | --- |
| CC(=O)N[C@@H]1NCSC[C@]1(C#Cc1cc(C(C)C)n[nH]1)NN | 0 |
| CC(=O)N[C@@H]1NCSC[C@@]1(C#Cc1cc(C(C)C)n[nH]1)NN | 11 |

### C5H12FO2P (±1.7 kJ/mol)

| isomer | relative enthalpy (kJ/mol) |
| --- | --- |
| CO[C@@](O)(F)CP(C)C | 0 |
| CP(C)[C@@H](O)[C@H](O)CF | 52 |
| CP(C)COCOCF | 97 |

### C14H19NO (±1.1 kJ/mol)

| isomer | relative enthalpy (kJ/mol) |
| --- | --- |
| COc1ccc(/C=C/C=N/C(C)(C)C)cc1 | 0 |
| COc1ccc(/C=C\C=N\C(C)(C)C)cc1 | 16 |
| COc1ccc(/C=C/C=N\C(C)(C)C)cc1 | 24 |
| COc1ccc(/C=C\C=N/C(C)(C)C)cc1 | 38 |

### C7H7F3O2 (±0.9 kJ/mol)

| isomer | relative enthalpy (kJ/mol) |
| --- | --- |
| C=C(CO/C=C/C=O)C(F)(F)F | 0 |
| C=C(CO/C=C\C=O)C(F)(F)F | 12 |

### C8H9F3N2 (±2 kJ/mol)

| isomer | relative enthalpy (kJ/mol) |
| --- | --- |
| CN(C)c1ccc(C(F)(F)F)cn1 | 0 |
| CN(C)c1cccc(C(F)(F)F)n1 | 0 |
| CN(C)c1cc(C(F)(F)F)ccn1 | 4 |
| CN(C)c1ccnc(C(F)(F)F)c1 | 17 |
| CN(C)c1ccc(C(F)(F)F)nc1 | 29 |

### C20H35NO2 (±1.4 kJ/mol)

| isomer | relative enthalpy (kJ/mol) |
| --- | --- |
| C1CCC[C@@H]2C[C@@H](OC[C@@]34CCCN[C@@H]3COC4)CC[C@@H]2CC1 | 0 |
| C1CCC[C@@H]2C[C@@H](OC[C@@]34CCCN[C@@H]3COC4)CC[C@H]2CC1 | 2 |
| C1CCC[C@@H]2C[C@@H](OC[C@@]34CCCN[C@H]3COC4)CC[C@@H]2CC1 | 22 |
| C1CCC[C@@H]2C[C@@H](OC[C@]34CCCN[C@@H]3COC4)CC[C@@H]2CC1 | 25 |